Distorted molecules, calculated positions (Å), relaxed positions (Å), forces (eV/Å, ±0.009) and work on the way back, half of force times distance (eV). Atoms in the order of the SMILES, hydrogens last

COc1ccc(CCCCC(C)=O)cc1

33
positions, relaxed positions, forces, work
C -2.950 3.092 3.494 -2.959 3.098 3.495 -0.937 0.914 0.315 0.007
O -3.258 1.844 2.927 -3.256 1.834 2.937 -0.598 -0.181 0.743 0.004
C -2.634 1.507 1.795 -2.603 1.504 1.788 0.709 -0.214 -0.380 0.013
C -1.717 2.308 1.149 -1.685 2.321 1.139 0.298 0.934 0.071 0.010
C -1.119 1.870 -0.015 -1.080 1.873 -0.038 1.566 0.291 -1.242 0.045
C -1.370 0.614 -0.559 -1.372 0.631 -0.585 0.526 1.171 -0.499 0.016
C -0.669 0.149 -1.812 -0.690 0.136 -1.832 -1.365 -0.991 -0.721 0.028
C 0.315 -0.981 -1.584 0.335 -0.966 -1.555 0.723 0.364 1.715 0.035
C 1.480 -0.485 -0.688 1.480 -0.498 -0.668 -0.866 -1.711 1.328 0.024
C 2.495 -1.602 -0.387 2.500 -1.594 -0.406 -0.390 -0.198 -0.153 0.000
C 3.350 -1.950 -1.592 3.345 -1.952 -1.610 -0.426 -0.096 -0.039 0.002
C 4.163 -3.188 -1.505 4.180 -3.202 -1.487 0.417 -1.101 1.024 0.020
O 3.354 -1.278 -2.596 3.364 -1.270 -2.611 -0.020 0.397 -0.229 0.003
C -2.310 -0.141 0.103 -2.302 -0.172 0.085 0.264 -2.523 -1.651 0.055
C -2.877 0.245 1.262 -2.912 0.251 1.253 -2.137 -0.095 1.772 0.029
H -3.579 3.176 4.419 -3.565 3.178 4.392 0.657 -0.076 -0.926 0.017
H -1.894 3.167 3.759 -1.903 3.175 3.761 -0.015 0.005 -0.019 0.000
H -3.226 3.923 2.790 -3.219 3.904 2.807 0.287 -0.633 0.643 0.012
H -1.437 3.285 1.521 -1.431 3.296 1.527 -0.152 -0.087 0.038 -0.001
H -0.351 2.516 -0.527 -0.365 2.516 -0.535 -0.946 -0.616 0.661 0.004
H -1.417 -0.263 -2.538 -1.440 -0.241 -2.530 0.293 0.550 0.534 0.005
H -0.190 0.975 -2.312 -0.189 0.971 -2.326 0.242 0.350 -0.076 0.000
H -0.191 -1.820 -1.060 -0.170 -1.812 -1.076 0.259 0.372 -0.387 0.007
H 0.748 -1.335 -2.501 0.736 -1.324 -2.505 -0.040 -0.199 -0.571 0.000
H 1.965 0.351 -1.115 1.981 0.347 -1.143 0.583 0.817 -0.666 0.012
H 1.086 -0.151 0.294 1.081 -0.145 0.284 0.005 -0.116 -0.549 0.002
H 3.182 -1.288 0.401 3.201 -1.297 0.380 0.057 -0.032 0.086 0.000
H 2.008 -2.545 -0.014 2.017 -2.504 -0.038 0.310 0.861 -0.316 0.023
H 3.517 -4.090 -1.479 3.521 -4.072 -1.501 0.230 0.558 -0.257 0.008
H 4.681 -3.225 -0.527 4.713 -3.216 -0.537 -0.087 0.095 -0.416 0.001
H 4.895 -3.259 -2.305 4.880 -3.266 -2.314 -0.158 0.017 -0.036 0.001
H -2.549 -1.137 -0.346 -2.556 -1.143 -0.319 0.046 0.848 0.603 0.005
H -3.645 -0.369 1.772 -3.635 -0.366 1.766 0.664 0.328 -0.402 0.005

Sum of the work: 0.395 eV. Energy above the relaxed shape: 0.394 eV

NCC(=O)C1CC1

16
positions, relaxed positions, forces, work
N -2.151 1.798 0.956 -2.131 1.844 0.826 -1.282 2.001 -6.420 0.451
C -1.491 0.545 0.724 -1.420 0.587 0.887 1.312 1.003 5.992 0.556
C -0.353 0.470 -0.172 -0.229 0.446 -0.046 -1.318 -8.284 5.926 0.391
O -0.053 1.356 -0.768 0.100 1.338 -0.800 3.625 8.900 -7.068 0.310
C 0.430 -0.797 -0.008 0.503 -0.842 0.020 2.141 0.038 -1.235 0.060
C 1.965 -0.783 -0.207 1.997 -0.793 -0.218 2.030 1.222 0.431 0.024
C 1.175 -1.422 -1.194 1.109 -1.351 -1.271 -3.431 9.672 -3.333 0.585
H -1.412 2.533 0.965 -1.488 2.600 1.024 -0.529 -0.661 0.203 0.004
H -2.477 2.007 -0.266 -2.441 2.006 -0.123 0.612 -0.109 4.419 0.327
H -2.148 -0.235 0.572 -2.105 -0.237 0.671 -1.549 -1.658 -0.034 -0.033
H -1.028 0.486 1.863 -1.063 0.411 1.904 -0.620 -1.123 -2.588 0.000
H 0.195 -1.417 0.774 0.131 -1.574 0.721 -1.112 -1.403 1.566 0.104
H 2.645 -1.533 0.278 2.604 -1.472 0.359 -0.933 1.247 0.323 0.070
H 2.401 0.226 -0.447 2.404 0.192 -0.389 -0.372 -1.314 0.304 0.031
H 1.056 -2.323 -1.419 1.100 -2.418 -1.425 -0.378 -7.669 -1.208 0.360
H 0.754 -0.735 -2.198 0.927 -0.736 -2.139 1.801 -1.863 2.725 0.237

Sum of the work: 3.476 eV. Energy above the relaxed shape: 3.764 eV

COC(=O)/C=C/C=N\Oc1ccccc1

26
positions, relaxed positions, forces, work
C 2.829 -4.776 -2.371 2.858 -4.826 -2.384 1.291 -2.199 -0.698 0.078
O 2.706 -3.420 -2.528 2.716 -3.406 -2.513 -0.602 2.411 0.182 0.015
C 1.866 -2.816 -1.621 1.875 -2.854 -1.624 0.520 -2.691 0.177 0.053
O 1.318 -3.506 -0.777 1.281 -3.481 -0.782 0.120 1.363 -0.551 0.016
C 1.814 -1.386 -1.843 1.783 -1.392 -1.828 -2.089 0.497 2.418 0.049
C 1.011 -0.636 -1.020 0.996 -0.648 -1.040 1.112 -0.125 -1.857 0.011
C 0.897 0.799 -1.230 0.897 0.788 -1.222 0.599 -0.930 -0.267 0.004
N 0.189 1.607 -0.557 0.179 1.613 -0.548 -0.805 0.878 0.533 0.009
O -0.544 0.956 0.432 -0.545 0.959 0.439 0.078 -0.022 0.002 0.000
C -1.324 1.813 1.182 -1.326 1.814 1.189 -0.441 1.031 0.264 0.002
C -2.086 1.200 2.191 -2.058 1.191 2.193 1.100 -0.745 -0.252 0.019
C -2.833 1.953 3.061 -2.880 1.954 3.010 -0.307 1.173 -1.545 0.047
C -2.968 3.331 2.812 -2.971 3.330 2.826 -0.793 -0.482 1.823 0.014
C -2.264 3.940 1.820 -2.231 3.934 1.818 0.996 0.774 -1.044 0.015
C -1.400 3.209 0.990 -1.401 3.185 0.988 0.005 -1.100 -0.102 0.013
H 1.903 -5.305 -2.508 1.897 -5.313 -2.524 -0.547 -0.077 -0.062 0.002
H 3.544 -5.127 -3.151 3.556 -5.120 -3.159 -0.539 0.356 0.567 -0.004
H 3.222 -5.064 -1.403 3.245 -5.076 -1.400 0.051 0.161 0.237 0.000
H 2.383 -1.000 -2.624 2.371 -0.962 -2.627 0.831 0.713 -1.099 0.010
H 0.407 -1.094 -0.277 0.426 -1.122 -0.254 -0.193 -0.391 0.520 0.010
H 1.469 1.258 -2.026 1.477 1.260 -2.005 0.020 0.069 0.030 0.000
H -2.004 0.124 2.338 -1.973 0.121 2.320 -0.010 0.219 -0.182 0.001
H -3.469 1.476 3.753 -3.448 1.470 3.791 -0.344 -0.406 0.925 0.015
H -3.613 3.892 3.495 -3.611 3.924 3.463 0.251 -0.017 -0.437 0.007
H -2.312 5.022 1.660 -2.293 5.003 1.669 -0.151 -0.454 0.128 0.003
H -0.830 3.664 0.187 -0.825 3.651 0.207 -0.151 -0.005 0.289 0.003

Sum of the work: 0.394 eV. Energy above the relaxed shape: 0.395 eV

COC(=O)/C=C/C=C/C=C/N(C)C

28
positions, relaxed positions, forces, work
C -2.029 -2.829 5.838 -2.097 -2.809 5.760 -2.194 3.666 -3.965 0.266
O -1.895 -1.622 4.855 -1.875 -1.706 4.881 0.899 -2.760 0.530 0.132
C -1.270 -1.997 3.668 -1.295 -2.039 3.709 -0.895 -1.118 2.729 0.091
O -0.952 -3.126 3.389 -0.988 -3.174 3.427 0.003 -0.743 0.205 0.022
C -1.081 -0.858 2.931 -1.102 -0.854 2.864 3.880 -1.610 -8.191 0.230
C -0.435 -1.016 1.536 -0.520 -0.968 1.657 -3.820 1.903 7.422 0.657
C -0.310 0.066 0.729 -0.282 0.123 0.754 0.856 3.811 -3.102 0.082
C 0.240 -0.017 -0.567 0.318 -0.050 -0.446 -0.224 -1.574 3.062 0.202
C 0.580 1.089 -1.404 0.576 0.994 -1.397 -0.381 -2.862 0.341 0.138
C 1.137 0.749 -2.558 1.188 0.733 -2.578 2.271 2.496 -4.101 0.079
N 1.625 1.711 -3.636 1.561 1.640 -3.531 -0.778 -4.444 3.774 0.381
C 1.719 1.050 -5.020 1.650 1.171 -4.899 -4.671 11.407 0.282 0.868
C 1.171 3.053 -3.346 1.124 3.007 -3.371 -4.537 -2.974 -3.067 0.213
H -1.159 -3.257 6.048 -1.159 -3.310 5.987 3.766 -1.333 0.939 0.007
H -2.657 -3.496 5.339 -2.777 -3.526 5.305 -1.033 -1.146 -0.509 0.088
H -2.506 -2.286 6.557 -2.532 -2.386 6.658 -1.049 0.631 2.443 0.105
H -1.373 0.021 3.287 -1.440 0.097 3.253 -1.115 3.593 1.190 0.154
H -0.178 -1.987 1.360 -0.206 -1.958 1.342 0.799 -2.330 -1.028 -0.036
H -0.583 1.138 1.055 -0.599 1.114 1.060 0.219 -1.960 -0.099 0.022
H 0.525 -1.096 -0.736 0.628 -1.053 -0.723 -0.078 1.375 -0.803 0.020
H 0.340 2.023 -1.058 0.269 1.998 -1.137 -0.534 2.150 0.439 -0.025
H 1.423 -0.280 -2.720 1.458 -0.291 -2.815 -0.152 -0.058 -0.304 0.012
H 2.064 0.171 -4.924 2.076 0.171 -4.912 2.120 -6.431 0.461 0.015
H 0.581 1.256 -5.492 0.670 1.138 -5.390 3.148 -1.225 0.603 0.243
H 2.461 1.808 -5.444 2.300 1.832 -5.468 -1.016 -1.583 -0.484 0.069
H 1.497 3.588 -4.144 1.584 3.618 -4.143 1.516 2.418 -1.725 0.101
H 1.403 3.359 -2.394 1.436 3.384 -2.400 0.673 0.780 1.853 0.015
H -0.037 3.115 -3.570 0.034 3.103 -3.448 2.327 -0.082 1.103 0.150

Sum of the work: 4.302 eV. Energy above the relaxed shape: 4.499 eV